Relaxed molecules, computed positions (Å). Atoms in the order of the SMILES, hydrogens last

{"atoms": ["C", "C", "O", "C", "O", "C", "F", "F", "F", "H", "H", "H", "H", "H", "H", "H"],
 "positions": [[0.101, -2.23, -0.6], [-0.5, -1.028, 0.089], [-1.76, -0.784, -0.508], [0.397, 0.178, -0.057], [-0.262, 1.255, 0.635], [0.375, 2.431, 0.607], [1.59, 2.366, 1.164], [-0.344, 3.311, 1.279], [0.549, 2.892, -0.636], [-0.563, -3.084, -0.491], [0.229, -2.03, -1.663], [1.069, -2.484, -0.167], [-0.626, -1.233, 1.157], [-2.135, -0.001, -0.095], [0.509, 0.44, -1.109], [1.372, 0.0, 0.396]]}

SMILES: C[C@H](O)COC(F)(F)F


{"atoms": ["C", "C", "O", "C", "C", "C", "C", "C", "F", "F", "F", "H", "H", "H", "H", "H", "H", "H", "H", "H"],
 "positions": [[-0.143, -2.797, 0.254], [0.655, -1.669, 0.849], [1.865, -1.659, 0.85], [-0.139, -0.513, 1.445], [-0.791, 0.289, 0.35], [-0.152, 1.195, -0.393], [1.289, 1.585, -0.272], [-0.905, 1.923, -1.468], [-0.367, 1.688, -2.675], [-2.193, 1.585, -1.543], [-0.854, 3.25, -1.279], [0.514, -3.474, -0.283], [-0.647, -3.338, 1.056], [-0.914, -2.411, -0.413], [-0.908, -0.911, 2.108], [0.549, 0.093, 2.03], [-1.834, 0.096, 0.144], [1.377, 2.632, 0.019], [1.793, 1.468, -1.231], [1.807, 0.966, 0.454]]}

SMILES: CC(=O)C/C=C(\C)C(F)(F)F